Reaction enthalpies from bond strengths, calculated (gas phase, 298.15 K, bond dissociation enthalpies in kJ/mol, ±1.9 kJ/mol)

CCCC(O)C#N + Br (hydrogen bromide) -> CCCC(O)Br + C#N (hydrogen cyanide); broken C-C in CCCC(O)C#N 477.4, Br-H in Br (hydrogen bromide) 364.7; formed C-Br in CCCC(O)Br 294.1, C-H in C#N (hydrogen cyanide) 528.3; ΔH 842.1 - 822.4 = 19.7 kJ/mol